Enthalpies of homolysis (calculated, isolated molecules, 298.15 K, machine-learned potential, ±2 kJ/mol)

**COC1CC(S)OC1=O**

| bond | radicals formed | enthalpy of homolysis (kJ/mol) |
| --- | --- | --- |
| C-S | COC1C[CH]OC1=O + [SH] (sulfanyl radical) | 305.8 |
| C-O | C[O] (methoxy radical) + O=C1[CH]CC(S)O1 | 331.8 |
| C-O | [CH3] (methyl radical) + [O]C1CC(S)OC1=O | 358.3 |
| C-H | CO[C]1CC(S)OC1=O + [H] (hydrogen atom) | 359.8 |
| S-H | COC1CC([S])OC1=O + [H] (hydrogen atom) | 367.8 |
| C-H | COC1C[C](S)OC1=O + [H] (hydrogen atom) | 394.5 |
| C-H | [CH2]OC1CC(S)OC1=O + [H] (hydrogen atom) | 409.7 |
| C-H | COC1[CH]C(S)OC1=O + [H] (hydrogen atom) | 416.7 |

**COC1CCC(=O)O1**

| bond | radicals formed | enthalpy of homolysis (kJ/mol) |
| --- | --- | --- |
| C-O | [CH3] (methyl radical) + [O]C1CCC(=O)O1 | 360.7 |
| C-O | C[O] (methoxy radical) + O=C1CC[CH]O1 | 386.1 |
| C-H | COC1C[CH]C(=O)O1 + [H] (hydrogen atom) | 400.0 |
| C-H | CO[C]1CCC(=O)O1 + [H] (hydrogen atom) | 410.6 |
| C-H | [CH2]OC1CCC(=O)O1 + [H] (hydrogen atom) | 411.8 |
| C-H | COC1[CH]CC(=O)O1 + [H] (hydrogen atom) | 422.6 |